Computed conformers (isolated molecules, atoms numbered as in the SMILES, hydrogens last, ±0.1 kcal/mol)

**O=C(c1oncc1Cl)[C@H]1C[C@H]2CCNC[C@@H]2O1**

| conformer | shape | relative energy (kcal/mol) |
| --- | --- | --- |
| 1 | O1-C2-C3-O4 179°; O1-C2-C9-C10 -102°; C10 on C11 equatorial; O17 on C16 equatorial | 0.00 |
| 2 | O1-C2-C3-O4 179°; O1-C2-C9-C10 -102°; C10 on C11 equatorial; O17 on C16 equatorial | 0.08 |
| 3 | O1-C2-C3-O4 171°; O1-C2-C9-C10 -11°; C10 on C11 equatorial; O17 on C16 equatorial | 0.36 |
| 4 | O1-C2-C3-O4 -9°; O1-C2-C9-C10 0°; C10 on C11 equatorial; O17 on C16 equatorial | 1.02 |

**O=C(c1oncc1Cl)[C@H]1C[C@@H]2CCNC[C@H]2O1**

| conformer | shape | relative energy (kcal/mol) |
| --- | --- | --- |
| 1 | O1-C2-C3-O4 168°; O1-C2-C9-C10 -1°; C10 on C11 equatorial; O17 on C16 equatorial | 0.00 |
| 2 | O1-C2-C3-O4 -179°; O1-C2-C9-C10 -98°; C10 on C11 equatorial; O17 on C16 equatorial | 0.13 |
| 3 | O1-C2-C3-O4 -12°; O1-C2-C9-C10 4°; C10 on C11 equatorial; O17 on C16 equatorial | 0.57 |
| 4 | O1-C2-C3-O4 -163°; O1-C2-C9-C10 107°; C10 on C11 equatorial; O17 on C16 equatorial | 0.57 |
| 5 | O1-C2-C3-O4 -3°; O1-C2-C9-C10 -97°; C10 on C11 equatorial; O17 on C16 equatorial | 1.44 |

**O=C(c1oncc1Cl)[C@H]1C[C@@H]2CCNC[C@@H]2O1**

| conformer | shape | relative energy (kcal/mol) |
| --- | --- | --- |
| 1 | O1-C2-C3-O4 172°; O1-C2-C9-C10 -11°; C10 on C11 equatorial; O17 on C16 axial | 0.00 |
| 2 | O1-C2-C3-O4 -9°; O1-C2-C9-C10 1°; C10 on C11 equatorial; O17 on C16 axial | 0.64 |
| 3 | O1-C2-C3-O4 4°; O1-C2-C9-C10 -100°; C10 on C11 equatorial; O17 on C16 axial | 1.15 |
| 4 | O1-C2-C3-O4 -180°; O1-C2-C9-C10 -97°; C10 on C11 axial; O17 on C16 equatorial | 1.19 |
| 5 | O1-C2-C3-O4 169°; O1-C2-C9-C10 -1°; C10 on C11 axial; O17 on C16 equatorial | 1.27 |

**O=C(c1snc2ccccc12)[C@H]1C[C@H]2CCC[C@@]21F**

| conformer | shape | relative energy (kcal/mol) |
| --- | --- | --- |
| 1 | O1-C2-C3-S4 178°; O1-C2-C12-C13 10° | 0.00 |
| 2 | O1-C2-C3-S4 -12°; O1-C2-C12-C13 12° | 1.60 |
| 3 | O1-C2-C3-S4 -177°; O1-C2-C12-C13 -138° | 2.04 |

**O=C(c1snc2ccccc12)[C@H]1C[C@@H]2CCC[C@]21F**

| conformer | shape | relative energy (kcal/mol) |
| --- | --- | --- |
| 1 | O1-C2-C3-S4 179°; O1-C2-C12-C13 1° | 0.00 |
| 2 | O1-C2-C3-S4 3°; O1-C2-C12-C13 5° | 0.10 |
| 3 | O1-C2-C3-S4 -179°; O1-C2-C12-C13 -92° | 1.00 |

**O=C(c1snc2nncnc12)[C@](O)(c1ncns1)n1ccnc1**

| conformer | shape | relative energy (kcal/mol) |
| --- | --- | --- |
| 1 | O1-C2-C3-S4 18°; O1-C2-C12-O13 116°; C2-C12-O13-H25 69°; C2-C12-C14-N15 -74°; C2-C12-N19-C20 -151°; hydrogen bond O13-H···N10 1.83 Å | 0.00 |
| 2 | O1-C2-C3-S4 -13°; O1-C2-C12-O13 -121°; C2-C12-O13-H25 -71°; C2-C12-C14-N15 -20°; C2-C12-N19-C20 73°; hydrogen bond O13-H···N10 1.84 Å | 0.03 |
| 3 | O1-C2-C3-S4 -154°; O1-C2-C12-O13 8°; C2-C12-O13-H25 -5°; C2-C12-C14-N15 -63°; C2-C12-N19-C20 -54°; hydrogen bond O13-H···O1 1.93 Å | 0.31 |
| 4 | O1-C2-C3-S4 -6°; O1-C2-C12-O13 8°; C2-C12-O13-H25 -10°; C2-C12-C14-N15 -7°; C2-C12-N19-C20 -52°; hydrogen bond O13-H···O1 1.93 Å | 1.70 |